Enthalpies of homolysis, computed (isolated molecules, 298.15 K, ±0.5 kcal/mol):

CC(=O)C(O)C(N)=O:

bond: radicals formed, enthalpy of homolysis (kcal/mol)
C-C: [CH3] + NC(=O)C(O)[C]=O, 89.3
C-C: C[C]=O + NC(=O)[CH]O, 72.4
C-O: CC(=O)[CH]C(N)=O + [OH], 89.7
C-C: CC(=O)[CH]O + N[C]=O, 71.6
C-N: CC(=O)C(O)[C]=O + [NH2], 103.9
C-H: [CH2]C(=O)C(O)C(N)=O + [H], 95.9
C-H: CC(=O)[C](O)C(N)=O + [H], 76.6
O-H: CC(=O)C([O])C(N)=O + [H], 109.9
N-H: CC(=O)C(O)C([NH])=O + [H], 115.9

C=Cc1cc(Br)nc(C(=O)OC)n1:

C-C: [CH]=C + COC(=O)c1n[c]cc(Br)n1, 113.9
C-Br: C=Cc1c[c]nc(C(=O)OC)n1 + [Br], 76.9
C-C: C=Cc1cc(Br)n[c]n1 + CO[C]=O, 97.9
C-O: C=Cc1cc(Br)nc([C]=O)n1 + C[O], 99.1
C-O: C=Cc1cc(Br)nc(C([O])=O)n1 + [CH3], 86.9
C-H: [CH]=Cc1cc(Br)nc(C(=O)OC)n1 + [H], 112.1
C-H: C=[C]c1cc(Br)nc(C(=O)OC)n1 + [H], 111.7
C-H: C=Cc1[c]c(Br)nc(C(=O)OC)n1 + [H], 115.5
C-H: [CH2]OC(=O)c1nc(Br)cc(C=C)n1 + [H], 99.2

C#Cc1oc(N)cc1C=C:

C-C: [C]#C + C=Cc1[c]oc(N)c1, 149.1
C-N: C#Cc1o[c]cc1C=C + [NH2], 112.3
C-C: C#Cc1[c]cc(N)o1 + [CH]=C, 125.3
C-H: [C]#Cc1oc(N)cc1C=C + [H], 115.8
N-H: C#Cc1oc([NH])cc1C=C + [H], 78.7
C-H: C#Cc1oc(N)[c]c1C=C + [H], 120.8
C-H: C#Cc1oc(N)cc1[C]=C + [H], 103.4
C-H: [CH]=Cc1cc(N)oc1C#C + [H], 111.6